Bonds broken and formed (computed, gas phase, 298.15 K, bond dissociation enthalpies in kJ/mol, ±2 kJ/mol)

O=S(=O)(CF)NCS + hydrogen sulfide (S) -> SCS + NS(=O)(=O)CF; broken C-N in O=S(=O)(CF)NCS 359, S-H in hydrogen sulfide (S) 380; formed C-S in SCS 282, N-H in NS(=O)(=O)CF 456; ΔH 739 - 738 = 1 kJ/mol

FC(F)C=CCCl + ammonia (N) -> NF + FCC=CCCl; broken F-C in FC(F)C=CCCl 437, N-H in ammonia (N) 449; formed F-N in NF 292, C-H in FCC=CCCl 351; ΔH 886 - 643 = 243 kJ/mol